**Calculated reaction enthalpies from bond strengths (gas phase, 298.15 K, bond dissociation enthalpies in kJ/mol, machine-learned potential, ±1.9 kJ/mol)**

[O-][N+]#CC1CC1 + OO -> [O-][N+]#CO + OC1CC1: ΔH -139.2 kJ/mol
  broken: C-C in [O-][N+]#CC1CC1 441.6, O-O in OO 209.5
  formed: C-O in [O-][N+]#CO 360.7, C-O in OC1CC1 429.6